Conformers, computed (isolated molecules, atoms numbered as in the SMILES, hydrogens last, ±0.4 kJ/mol):

C#C[C@@H](N)C(=O)OCC(F)(F)F:

conformer  shape                                                                                         ΔE (kJ/mol)
1          C2-C3-N4-H15 -46°; C2-C3-C5-O6 -97°; C3-C5-O7-C8 -176°; C5-O7-C8-C9 -179°; O7-C8-C9-F10 60°   0.00
2          C2-C3-N4-H15 -45°; C2-C3-C5-O6 -99°; C3-C5-O7-C8 -174°; C5-O7-C8-C9 101°; O7-C8-C9-F10 -179°  0.50
3          C2-C3-N4-H15 -45°; C2-C3-C5-O6 -99°; C3-C5-O7-C8 -177°; C5-O7-C8-C9 -105°; O7-C8-C9-F10 60°   1.12
4          C2-C3-N4-H15 55°; C2-C3-C5-O6 -120°; C3-C5-O7-C8 180°; C5-O7-C8-C9 176°; O7-C8-C9-F10 -61°    1.58
5          C2-C3-N4-H15 57°; C2-C3-C5-O6 100°; C3-C5-O7-C8 179°; C5-O7-C8-C9 175°; O7-C8-C9-F10 60°      3.24

18
C#C[C@@H](N)C(=O)OCC(F)(F)F conformer 1, 0.00 kJ/mol
C 2.5162 -0.7682 -1.9024
C 1.3718 -0.4033 -1.8088
C -0.0395 0.0124 -1.7341
N -0.9042 -0.5497 -2.7569
C -0.5759 -0.4125 -0.3768
O -1.1951 -1.4180 -0.1692
O -0.2361 0.4720 0.5744
C -0.6329 0.0919 1.8838
C -0.1962 1.2001 2.8078
F -0.7612 2.3636 2.4908
F 1.1241 1.3708 2.7931
F -0.5578 0.8938 4.0573
H 3.5257 -1.0865 -1.9858
H -0.0804 1.1005 -1.7802
H -0.4545 -0.4735 -3.6589
H -1.0422 -1.5344 -2.5641
H -1.7124 -0.0235 1.9471
H -0.1496 -0.8355 2.1830

18
C#C[C@@H](N)C(=O)OCC(F)(F)F conformer 2, 0.50 kJ/mol
C 2.6329 -0.2589 -1.3135
C 1.4414 -0.2854 -1.4899
C -0.0118 -0.3573 -1.7182
N -0.4632 -1.4963 -2.4976
C -0.6877 -0.4142 -0.3577
O -1.0759 -1.4162 0.1690
O -0.7666 0.8233 0.1784
C -1.2496 0.8926 1.5105
C -0.0813 1.0514 2.4568
F -0.5305 1.0910 3.7146
F 0.5920 2.1788 2.2279
F 0.7775 0.0394 2.3530
H 3.6825 -0.2314 -1.1551
H -0.3288 0.5650 -2.2050
H 0.1348 -1.6139 -3.3039
H -0.3870 -2.3329 -1.9322
H -1.8806 1.7723 1.5878
H -1.7982 -0.0072 1.7750

18
C#C[C@@H](N)C(=O)OCC(F)(F)F conformer 3, 1.12 kJ/mol
C 3.3933 -0.2416 0.6181
C 2.2379 -0.2110 0.9591
C 0.8383 -0.1423 1.4136
N 0.6127 0.6606 2.6019
C 0.0098 0.4436 0.2812
O -0.3272 1.5895 0.2074
O -0.2513 -0.5023 -0.6454
C -0.9727 -0.0728 -1.7888
C -2.4012 -0.5544 -1.6857
F -3.0052 -0.0770 -0.5998
F -2.4733 -1.8849 -1.6362
F -3.0857 -0.1467 -2.7580
H 4.4115 -0.2730 0.3183
H 0.4837 -1.1583 1.5874
H 1.3172 0.4495 3.2949
H 0.6992 1.6399 2.3596
H -0.5144 -0.5295 -2.6608
H -0.9725 1.0107 -1.8668

18
C#C[C@@H](N)C(=O)OCC(F)(F)F conformer 4, 1.58 kJ/mol
C -2.1590 0.9321 2.0543
C -1.2258 0.1905 1.8885
C -0.1233 -0.7441 1.6543
N -0.3778 -2.0105 2.3079
C 0.1155 -0.8704 0.1460
O 0.0318 -1.8902 -0.4807
O 0.4669 0.3106 -0.3890
C 0.7120 0.2668 -1.7864
C 1.0005 1.6812 -2.2222
F -0.0280 2.4934 -1.9915
F 1.2458 1.6890 -3.5363
F 2.0668 2.1858 -1.6039
H -2.9746 1.5936 2.2094
H 0.7894 -0.3090 2.0694
H -1.2731 -2.3713 2.0044
H 0.3169 -2.6853 2.0143
H 1.5726 -0.3591 -2.0125
H -0.1567 -0.1029 -2.3260

CCO[C@@H]1C[C@@H]1C(=O)OC:

conformer  shape                                                                      ΔE (kJ/mol)
1          C1-C2-O3-C4 -179°; C2-O3-C4-C5 150°; C5-C6-C7-O8 -13°; C6-C7-O9-C10 179°   0.00
2          C1-C2-O3-C4 -177°; C2-O3-C4-C5 151°; C5-C6-C7-O8 167°; C6-C7-O9-C10 -177°  3.51
3          C1-C2-O3-C4 179°; C2-O3-C4-C5 -76°; C5-C6-C7-O8 -5°; C6-C7-O9-C10 179°     3.52
4          C1-C2-O3-C4 72°; C2-O3-C4-C5 148°; C5-C6-C7-O8 167°; C6-C7-O9-C10 -177°    8.57

CCO[C@@H]1C[C@H]1C(=O)OC:

conformer  shape                                                                    ΔE (kJ/mol)
1          C1-C2-O3-C4 178°; C2-O3-C4-C5 153°; C5-C6-C7-O8 27°; C6-C7-O9-C10 -180°  0.00
2          C1-C2-O3-C4 179°; C2-O3-C4-C5 -85°; C5-C6-C7-O8 30°; C6-C7-O9-C10 -180°  3.18
3          C1-C2-O3-C4 71°; C2-O3-C4-C5 149°; C5-C6-C7-O8 29°; C6-C7-O9-C10 -179°   3.99
4          C1-C2-O3-C4 -71°; C2-O3-C4-C5 165°; C5-C6-C7-O8 26°; C6-C7-O9-C10 -179°  4.37

CC[C@@H]1CCC[C@@H](C(C)=O)O1:

conformer  shape                                                                     ΔE (kJ/mol)
1          C1-C2-C3-C4 -176°; C6-C7-C8-C9 168°; C2 on C3 equatorial; C8 on C7 axial  0.00
2          C1-C2-C3-C4 -64°; C6-C7-C8-C9 165°; C2 on C3 equatorial; C8 on C7 axial   2.77
3          C1-C2-C3-C4 177°; C6-C7-C8-C9 122°; C2 on C3 axial; C8 on C7 equatorial   5.67
4          C1-C2-C3-C4 -177°; C6-C7-C8-C9 -54°; C2 on C3 equatorial; C8 on C7 axial  7.80
5          C1-C2-C3-C4 -69°; C6-C7-C8-C9 106°; C2 on C3 axial; C8 on C7 equatorial   8.32

CS(=O)(=O)/C=C/c1ccccc1S[C@@H]1CC[C@@H]2CNCCC[C@H]21:

conformer  shape                                                                            ΔE (kJ/mol)
1          C1-S2-C5-C6 126°; C5-C6-C7-C8 -11°; C11-C12-S13-C14 82°; C12-S13-C14-C15 169°    0.00
2          C1-S2-C5-C6 113°; C5-C6-C7-C8 -29°; C11-C12-S13-C14 113°; C12-S13-C14-C15 -76°   2.56
3          C1-S2-C5-C6 109°; C5-C6-C7-C8 29°; C11-C12-S13-C14 -116°; C12-S13-C14-C15 170°   2.87
4          C1-S2-C5-C6 -112°; C5-C6-C7-C8 30°; C11-C12-S13-C14 -116°; C12-S13-C14-C15 167°  5.44
5          C1-S2-C5-C6 111°; C5-C6-C7-C8 -31°; C11-C12-S13-C14 -38°; C12-S13-C14-C15 -62°   7.82

CS(=O)(=O)/C=C/c1ccccc1S[C@@H]1CC[C@H]2CNCCC[C@@H]21:

conformer  shape                                                                            ΔE (kJ/mol)
1          C1-S2-C5-C6 110°; C5-C6-C7-C8 -26°; C11-C12-S13-C14 67°; C12-S13-C14-C15 -173°   0.00
2          C1-S2-C5-C6 -109°; C5-C6-C7-C8 -27°; C11-C12-S13-C14 113°; C12-S13-C14-C15 -73°  1.09
3          C1-S2-C5-C6 -109°; C5-C6-C7-C8 34°; C11-C12-S13-C14 1°; C12-S13-C14-C15 -166°    9.12
4          C1-S2-C5-C6 113°; C5-C6-C7-C8 38°; C11-C12-S13-C14 -131°; C12-S13-C14-C15 -179°  10.87